# Computed conformers (isolated molecules, atoms numbered as in the SMILES, hydrogens last, ±0.004 eV)

## C[C@]1(C(=O)C(F)(F)F)[C@H](C(F)(F)F)O[C@@]2(F)CCC[C@]21NO

conformer,shape,energy above the lowest (eV)
1,C1-C2-C3-O4 -171°; C2-C3-C5-F6 -70°; C2-C9-C10-F11 54°; C19-C20-N21-O22 78°; C20-N21-O22-H34 -124°,0.000
2,C1-C2-C3-O4 -158°; C2-C3-C5-F6 -1°; C2-C9-C10-F11 52°; C19-C20-N21-O22 80°; C20-N21-O22-H34 -123°,0.050
3,C1-C2-C3-O4 -120°; C2-C3-C5-F6 -43°; C2-C9-C10-F11 52°; C19-C20-N21-O22 -51°; C20-N21-O22-H34 128°,0.065
4,C1-C2-C3-O4 -161°; C2-C3-C5-F6 170°; C2-C9-C10-F11 53°; C19-C20-N21-O22 44°; C20-N21-O22-H34 124°,0.099

## C[C@]1(C(=O)C(F)(F)F)[C@@H](C(F)(F)F)O[C@]2(F)CCC[C@]21NO

conformer,shape,energy above the lowest (eV)
1,C1-C2-C3-O4 -126°; C2-C3-C5-F6 148°; C2-C9-C10-F11 81°; C19-C20-N21-O22 -173°; C20-N21-O22-H34 110°,0.000
2,C1-C2-C3-O4 -119°; C2-C3-C5-F6 137°; C2-C9-C10-F11 -45°; C19-C20-N21-O22 72°; C20-N21-O22-H34 -122°,0.038
3,C1-C2-C3-O4 -123°; C2-C3-C5-F6 -98°; C2-C9-C10-F11 -43°; C19-C20-N21-O22 -152°; C20-N21-O22-H34 -139°,0.099
4,C1-C2-C3-O4 -116°; C2-C3-C5-F6 -105°; C2-C9-C10-F11 -43°; C19-C20-N21-O22 -33°; C20-N21-O22-H34 -129°,0.160
5,C1-C2-C3-O4 133°; C2-C3-C5-F6 -34°; C2-C9-C10-F11 156°; C19-C20-N21-O22 70°; C20-N21-O22-H34 -121°,0.201

## N#CC/C=C\CC1CCC1

conformer,shape,energy above the lowest (eV)
1,C2-C3-C4-C5 115°; C4-C5-C6-C7 -104°; C5-C6-C7-C8 173°,0.000
2,C2-C3-C4-C5 -118°; C4-C5-C6-C7 -109°; C5-C6-C7-C8 70°,0.012
3,C2-C3-C4-C5 119°; C4-C5-C6-C7 -109°; C5-C6-C7-C8 -64°,0.021
4,C2-C3-C4-C5 -107°; C4-C5-C6-C7 108°; C5-C6-C7-C8 66°,0.022
5,C2-C3-C4-C5 -121°; C4-C5-C6-C7 -112°; C5-C6-C7-C8 -63°,0.025

## C#C[C@H]1CC[C@H](CO)C1=O

conformer,shape,energy above the lowest (eV)
1,C5-C6-C7-O8 176°; C6-C7-O8-H20 54°; hydrogen bond O8-H···O10 2.10 Å,0.000
2,C5-C6-C7-O8 -55°; C6-C7-O8-H20 -159°,0.057
3,C5-C6-C7-O8 63°; C6-C7-O8-H20 177°,0.089
4,C5-C6-C7-O8 62°; C6-C7-O8-H20 74°,0.112

## C#C[C@H]1CC[C@@H](CO)C1=O

conformer,shape,energy above the lowest (eV)
1,C5-C6-C7-O8 -176°; C6-C7-O8-H20 -54°; hydrogen bond O8-H···O10 2.11 Å,0.000
2,C5-C6-C7-O8 -178°; C6-C7-O8-H20 -48°; hydrogen bond O8-H···O10 2.07 Å,0.031
3,C5-C6-C7-O8 61°; C6-C7-O8-H20 74°,0.034
4,C5-C6-C7-O8 53°; C6-C7-O8-H20 158°,0.100
5,C5-C6-C7-O8 -64°; C6-C7-O8-H20 -71°,0.107

## C#CCC[C@H](O)COC

conformer,shape,energy above the lowest (eV)
1,C2-C3-C4-C5 -66°; C3-C4-C5-O6 -64°; C4-C5-O6-H16 -171°; C4-C5-C7-O8 176°; C5-C7-O8-C9 -177°; hydrogen bond O6-H···O8 2.25 Å,0.000
2,C2-C3-C4-C5 -178°; C3-C4-C5-O6 -60°; C4-C5-O6-H16 -169°; C4-C5-C7-O8 177°; C5-C7-O8-C9 -175°; hydrogen bond O6-H···O8 2.24 Å,0.010
3,C2-C3-C4-C5 -66°; C3-C4-C5-O6 -61°; C4-C5-O6-H16 -78°; C4-C5-C7-O8 65°; C5-C7-O8-C9 174°; hydrogen bond O6-H···O8 2.27 Å,0.030
4,C2-C3-C4-C5 56°; C3-C4-C5-O6 -179°; C4-C5-O6-H16 -170°; C4-C5-C7-O8 174°; C5-C7-O8-C9 -177°; hydrogen bond O6-H···O8 2.21 Å,0.055
5,C2-C3-C4-C5 -177°; C3-C4-C5-O6 57°; C4-C5-O6-H16 -172°; C4-C5-C7-O8 180°; C5-C7-O8-C9 -175°; hydrogen bond O6-H···O8 2.25 Å,0.057